## Computed geometry (gas phase, Å, at the energy minimum)

15
C5H7NO2
H 2.8938 -0.2192 -0.0561
H 1.1759 1.5961 0.0097
H -2.9891 -0.2255 -1.4507
H 1.6085 -1.4183 0.1164
O -1.0505 0.2144 -0.8560
H -1.3477 0.0109 2.3691
C 0.9808 0.6172 0.4508
C 1.8447 -0.4196 -0.2633
C -2.3431 -0.1061 -0.5999
H 0.7814 -0.4601 -1.8862
H 1.2626 0.6618 1.5032
N -2.6331 -0.2252 0.6463
O 1.7121 -0.3656 -1.6697
C -0.4672 0.3045 0.3886
C -1.4292 0.0346 1.2978
SMILES: OCCc1cnco1

17
C8H6N2O
C -1.4052 -1.6415 -1.5754
C 0.2084 0.5327 0.9972
C 1.3020 1.8470 2.2999
C 0.4070 -0.6660 -2.5389
C -0.3728 0.5691 2.2235
O 1.2988 1.3617 1.0406
C 0.7311 0.0162 -1.3732
H -1.8353 -1.1827 0.4717
N -0.6389 -1.4858 -2.6599
C -1.1724 -1.0093 -0.3639
H 1.5922 0.6663 -1.3409
H -2.2500 -2.3087 -1.6836
N 0.3446 1.4212 3.0506
C -0.0758 -0.1540 -0.2500
H 2.0905 2.5326 2.5525
H 1.0216 -0.5470 -3.4217
H -1.2460 0.0484 2.5715
SMILES: c1cc(-c2cnco2)ccn1

18
C9H7NO
C -2.8129 1.0172 -1.6968
H 1.2153 -3.2118 0.3395
C 0.1351 -1.4198 -0.1112
C 0.0700 -0.0337 0.0442
C -1.0105 0.7339 -0.5548
H -3.6500 0.6951 -2.2891
C 2.1565 -1.4871 1.2019
H 2.8566 0.4098 1.9274
H 2.9633 -2.0490 1.6497
H -0.8352 2.8864 -0.1492
H -0.6272 -1.9276 -0.6835
N -2.5062 2.2146 -1.3335
C 1.1743 -2.1394 0.4663
C 2.0959 -0.1049 1.3581
C -1.3427 2.0499 -0.5931
O -1.9636 0.0568 -1.2711
H 1.0204 1.6913 0.9105
C 1.0608 0.6181 0.7847
SMILES: c1ccc(-c2cnco2)cc1

15
C7H5NO2
C 0.4086 -0.2387 -0.0473
C 2.4913 -1.0214 0.0456
H 3.5333 -1.1535 0.2739
N -2.9684 1.1691 -0.0803
C 1.6240 0.0182 0.5066
H 1.9415 -2.7130 -1.3067
C 1.7366 -1.8206 -0.7461
O -0.9522 1.5501 0.7893
C -2.2468 1.9293 0.6675
H 1.8618 0.8416 1.1553
C -2.0893 0.1815 -0.5085
H -2.3919 -0.6184 -1.1580
O 0.4584 -1.3593 -0.8164
C -0.8657 0.4202 0.0250
H -2.5412 2.8150 1.2000
SMILES: c1coc(-c2cnco2)c1

21
C12H8O
H 1.0033 3.1801 -2.0036
C -3.7162 -2.9233 -1.6818
C -1.7776 -2.0166 -0.1729
C 1.6110 0.9373 1.0757
C 2.3836 2.0726 0.8825
C 0.3995 1.4169 -0.9520
H 3.1541 2.3234 1.5973
C 0.6107 0.5975 0.1598
C -0.1948 -0.5966 0.3690
H -4.5049 -3.2934 -2.2884
C 1.1759 2.5533 -1.1403
C -1.2299 -2.4794 0.9860
H 2.7720 3.7701 -0.3759
C -0.2042 -1.5593 1.3374
H -0.3721 1.1598 -1.6623
C -2.8218 -2.4993 -0.9911
H -1.5311 -3.3681 1.5106
H 1.7841 0.3116 1.9402
O -1.1524 -0.8658 -0.5594
C 2.1693 2.8858 -0.2267
H 0.4416 -1.6066 2.1957
SMILES: C#Cc1ccc(-c2ccccc2)o1

18
C9H8O
C 1.4103 -1.3845 -0.1480
H -1.5727 -0.9486 -1.4248
C -0.9591 2.3836 0.2983
O 0.9090 -0.3703 0.6197
C -0.3460 -0.1057 0.1603
C 0.4964 -1.7591 -1.0848
C -2.2340 1.6119 0.1309
H -0.3427 2.5250 -0.5758
H 0.6321 -2.5344 -1.8169
C 2.7143 -1.8431 0.1422
H -3.0847 1.8909 0.7321
H -2.4719 1.2549 -0.8592
C 3.8292 -2.2440 0.3730
H -1.1388 0.8805 1.9076
C -0.6458 -0.9293 -0.8803
C -1.0709 0.9753 0.8329
H 4.8126 -2.5892 0.5739
H -0.9374 3.1861 1.0187
SMILES: C#Cc1ccc(C2CC2)o1